**Tautomers (computed, isolated molecules, 298.15 K, from a machine-learned potential, ±0.5 kcal/mol)**

| tautomer A | tautomer B | ΔH (A to B) (kcal/mol) | ΔG (A to B) (kcal/mol) | B at equilibrium (%) |
| --- | --- | --- | --- | --- |
| O=C(CBr)NCCc1ccccc1 | OC(=CBr)NCCc1ccccc1 | 23.4 | 23.6 | <1 |
| O=C(CBr)NCCc1ccccc1 | OC(CBr)=NCCc1ccccc1 | 15.2 | 15.5 | <1 |
| O=C(CBr)NCF | OC(=CBr)NCF | 20.6 | 21.1 | <1 |
| O=C(CBr)NCF | OC(CBr)=NCF | 13.5 | 13.8 | <1 |